Computed geometry and vibrations (gas phase, Å, at the energy minimum)

**COCN(CSC)c1ncnc(S)n1, C7H12N4OS2**

26
C7H12N4OS2
N -0.7910 1.3540 0.1272
C -1.3188 -1.3251 0.3228
C 1.0255 -1.8082 -0.2342
H -2.0586 -0.5560 0.1338
S -1.8171 3.7314 0.3423
H -0.3743 0.1058 2.7400
H 2.5904 2.5827 -0.8676
C 1.0718 -1.7531 -2.5778
N 1.4642 0.9136 -0.4931
H 0.9655 -2.5346 0.5733
N 0.6875 3.1590 -0.3438
N -0.0041 -0.8122 -0.0084
H 1.9899 -1.3060 -0.2357
H 2.0986 -1.3817 -2.5753
S -1.4692 -1.9230 2.0215
C 0.2284 0.5154 -0.1276
H 0.3908 -0.9021 -2.6504
O 0.8127 -2.5251 -1.4184
C -0.4944 2.6392 0.0021
C -1.3429 -0.3592 2.9072
H -1.4459 -0.5933 3.9641
H -1.5148 -2.1894 -0.3094
H 0.9194 -2.4073 -3.4305
H -2.1347 0.3207 2.6047
C 1.6108 2.2253 -0.5761
H -1.0900 4.8292 0.1092

Frequencies (harmonic, cm-1): 40, 52, 55, 58, 90, 122, 159, 174, 176, 186, 204, 225, 283, 332, 349, 361, 415, 441, 446, 488, 592, 646, 696, 711, 757, 765, 826, 856, 886, 935, 951, 978, 991, 1008, 1019, 1036, 1120, 1165, 1182, 1185, 1210, 1253, 1256, 1300, 1325, 1346, 1364, 1372, 1416, 1430, 1460, 1474, 1480, 1486, 1499, 1506, 1514, 1554, 1571, 1608, 2718, 3016, 3050, 3080, 3082, 3086, 3141, 3145, 3150, 3151, 3169, 3182
Zero-point energy: 5.477 eV
Entropy at 298.15 K (vibrations below 60 cm^-1 counted as 60): 523.2 J/(mol K)
Rotational constants (GHz): 0.677, 0.407, 0.285

**O=[N+]([O-])c1nnc(NS(=O)(=O)c2ccccn2)o1, C7H5N5O5S**

23
C7H5N5O5S
O 1.9217 -0.9689 1.5264
S 1.3329 -1.6206 0.4171
H 0.6234 2.1846 -3.5411
C -1.8880 0.5191 2.4112
N -2.8555 0.1754 1.6444
H 2.3818 -1.5358 -2.2702
N -1.8907 1.5828 3.3924
N 0.3537 0.5822 -0.6040
O -0.8677 1.7244 4.0406
O -2.9156 2.2325 3.4762
O 1.8397 -2.8289 -0.1336
H 2.0799 0.2223 -4.0524
N -2.3447 -0.8703 0.8756
C 0.7926 1.4113 -2.8071
C 0.1841 1.4979 -1.5573
C 1.7796 -0.6544 -2.1125
N -0.2424 -1.9854 0.8416
O -0.7597 -0.1992 2.2743
C 1.6010 0.3203 -3.0892
H -0.6736 -2.6376 0.1990
H -0.4641 2.3277 -1.3118
C -1.1255 -1.0300 1.2831
C 1.1373 -0.4496 -0.9027

Frequencies (harmonic, cm-1): 25, 29, 41, 64, 80, 119, 157, 186, 197, 270, 292, 312, 340, 373, 405, 411, 447, 507, 538, 561, 574, 619, 626, 642, 722, 752, 756, 764, 788, 810, 841, 882, 923, 986, 992, 1010, 1021, 1023, 1061, 1089, 1109, 1152, 1169, 1228, 1266, 1287, 1321, 1342, 1384, 1456, 1468, 1474, 1490, 1577, 1614, 1621, 1628, 1631, 3192, 3204, 3219, 3229, 3566
Zero-point energy: 3.959 eV
Entropy at 298.15 K (vibrations below 60 cm^-1 counted as 60): 516.3 J/(mol K)
Rotational constants (GHz): 0.677, 0.274, 0.233